# Star of single atoms of N, N20, computed

Start (Å):
N -0.36 3.89 -0.14
N -0.88 2.48 -0.02
N -1.37 0.97 0.05
N -1.89 -0.61 0.16
N -2.40 -1.86 0.08
N -3.00 -3.45 -0.08
N -1.40 -3.04 0.09
N -0.25 -2.13 -0.07
N 1.17 -1.25 -0.04
N 2.36 -0.45 0.01
N 3.57 0.61 -0.11
N 4.91 1.44 -0.01
N 2.29 1.76 0.01
N 0.83 1.74 -0.08
N -2.40 1.66 -0.05
N -3.83 1.70 -0.05
N -3.71 0.65 -0.02
N 1.43 -2.97 -0.02
N 2.63 -4.01 -0.01
N 2.42 -2.10 -0.01

Relaxed: 2 N3 and 7 N2
Energy released: 5994 kJ/mol, ±2%